Conformers of C[C@H](C#N)[C@H]1CC[C@@H](NC(=O)c2csnn2)[C@@H]1B(O)O, calculated (gas phase, atoms numbered as in the SMILES, hydrogens last, ±0.4 kJ/mol)

| conformer | shape | energy above the lowest (kJ/mol) |
| --- | --- | --- |
| 1 | C1-C2-C5-C6 70°; C7-C8-N9-C10 -147°; C8-N9-C10-O11 -5°; N9-C10-C12-C13 179°; C8-C17-B18-O19 -170°; hydrogen bond O20-H···O11 1.76 Å | 0.0 |
| 2 | C1-C2-C5-C6 -56°; C7-C8-N9-C10 -138°; C8-N9-C10-O11 -4°; N9-C10-C12-C13 179°; C8-C17-B18-O19 5°; hydrogen bond O19-H···O11 1.85 Å; hydrogen bond O20-H···N4 2.17 Å | 22.8 |
| 3 | C1-C2-C5-C6 65°; C7-C8-N9-C10 -163°; C8-N9-C10-O11 2°; N9-C10-C12-C13 -179°; C8-C17-B18-O19 100° | 33.1 |
| 4 | C1-C2-C5-C6 -178°; C7-C8-N9-C10 -167°; C8-N9-C10-O11 1°; N9-C10-C12-C13 -178°; C8-C17-B18-O19 -75° | 34.3 |
| 5 | C1-C2-C5-C6 -71°; C7-C8-N9-C10 56°; C8-N9-C10-O11 -1°; N9-C10-C12-C13 -179°; C8-C17-B18-O19 -44° | 41.3 |